**Computed electron affinities of radicals (isolated molecules, 298.15 K, from a machine-learned potential, ±0.5 kcal/mol)**

| radical | anion | electron affinity (kcal/mol) |
| --- | --- | --- |
| [CH2]C(=O)NC1CCC(c2cccs2)C1=O | [CH2-]C(=O)NC1CCC(c2cccs2)C1=O | 44.8 |
| CC(=O)[N]C1CCC(c2cccs2)C1=O | CC(=O)[N-]C1CCC(c2cccs2)C1=O | 70.7 |
| CC(=O)N[C]1CCC(c2cccs2)C1=O | CC(=O)N[C-]1CCC(c2cccs2)C1=O | 45.0 |
| CC(=O)NC1CC[C](c2cccs2)C1=O | CC(=O)NC1CC[C-](c2cccs2)C1=O | 52.9 |
| [C]#CCOC(=O)C(O)CO | [C-]#CCOC(=O)C(O)CO | 81.9 |
| C#CCOC(=O)[C](O)CO | C#CCOC(=O)[C-](O)CO | 39.2 |
| C#CCOC(=O)C([O])CO | C#CCOC(=O)C([O-])CO | 68.6 |
| C#CCOC(=O)C(O)C[O] | C#CCOC(=O)C(O)C[O-] | 64.0 |
| O=C1C[C]1Cc1ccccc1 | O=C1C[C-]1Cc1ccccc1 | 47.3 |
| [NH]CCc1ccc(Cl)cc1 | [NH-]CCc1ccc(Cl)cc1 | 26.1 |